## Vibrations of CC(=O)Oc1cc2ccc(C(F)(F)F)cc2o1, C11H7F3O3, calculated (isolated molecules, harmonic)

Vibrational wavenumbers, cm⁻¹: 7, 31, 53, 89, 98, 101, 171, 178, 242, 245, 298, 341, 360, 401, 411, 445, 501, 539, 548, 588, 588, 637, 662, 674, 677, 745, 764, 770, 809, 842, 846, 899, 920, 948, 971, 998, 1045, 1071, 1072, 1146, 1167, 1175, 1205, 1214, 1238, 1257, 1317, 1353, 1365, 1392, 1413, 1472, 1480, 1486, 1542, 1628, 1638, 1677, 1838, 3069, 3145, 3188, 3197, 3212, 3233, 3315
Zero-point energy: 430.3 kJ/mol
Entropy at 298.15 K (vibrations below 60 cm^-1 counted as 60): 505.9 J/(mol K)
Rotational constants (GHz): 1.688, 0.184, 0.171